Computed bond strengths (gas phase, 298.15 K, machine-learned potential, ±0.5 kcal/mol)

**C=CCC(C=O)C(=C)C**

bond,radicals formed,bond dissociation enthalpy (kcal/mol)
C-C,[CH]=C (vinyl radical) + [CH2]C(C=O)C(=C)C,100.9
C-C,[CH2]C=C (allyl radical) + C=C(C)[CH]C=O,56.4
C-C,C=CC[CH]C(=C)C + [CH]=O (formyl radical),70.3
C-C,C=CC[CH]C=O + C=[C]C,88.7
C-C,C=[C]C(C=O)CC=C + [CH3] (methyl radical),100.4
C-H,[CH]=CCC(C=O)C(=C)C + [H] (hydrogen atom),111.2
C-H,C=[C]CC(C=O)C(=C)C + [H] (hydrogen atom),108.0
C-H,C=C[CH]C(C=O)C(=C)C + [H] (hydrogen atom),85.7
C-H,C=CC[C](C=O)C(=C)C + [H] (hydrogen atom),81.0
C-H,C=CCC([C]=O)C(=C)C + [H] (hydrogen atom),89.7
C-H,[CH]=C(C)C(C=O)CC=C + [H] (hydrogen atom),112.1
C-H,[CH2]C(=C)C(C=O)CC=C + [H] (hydrogen atom),88.8

**C=CCC(C=O)CCCl**

bond,radicals formed,bond dissociation enthalpy (kcal/mol)
C-C,[CH]=C (vinyl radical) + [CH2]C(C=O)CCCl,100.5
C-C,[CH2]C=C (allyl radical) + O=C[CH]CCCl,65.8
C-C,C=CC[CH]CCCl + [CH]=O (formyl radical),83.4
C-C,C=CC[CH]C=O + [CH2]CCl,80.1
C-C,[CH2]C(C=O)CC=C + [CH2]Cl,89.6
C-Cl,[CH2]CC(C=O)CC=C + [Cl] (chlorine atom),86.0
C-H,[CH]=CCC(C=O)CCCl + [H] (hydrogen atom),111.3
C-H,C=[C]CC(C=O)CCCl + [H] (hydrogen atom),108.5
C-H,C=C[CH]C(C=O)CCCl + [H] (hydrogen atom),85.0
C-H,C=CC[C](C=O)CCCl + [H] (hydrogen atom),88.8
C-H,C=CCC([C]=O)CCCl + [H] (hydrogen atom),89.7
C-H,C=CCC([CH]CCl)C=O + [H] (hydrogen atom),99.6
C-H,C=CCC(C=O)C[CH]Cl + [H] (hydrogen atom),97.7

**C=CCC(C=O)Cc1ccco1**

bond,radicals formed,bond dissociation enthalpy (kcal/mol)
C-C,[CH]=C (vinyl radical) + [CH2]C(C=O)Cc1ccco1,101.1
C-C,[CH2]C=C (allyl radical) + O=C[CH]Cc1ccco1,66.4
C-C,C=CC[CH]Cc1ccco1 + [CH]=O (formyl radical),83.3
C-C,C=CC[CH]C=O + [CH2]c1ccco1,65.6
C-C,[CH2]C(C=O)CC=C + [c]1ccco1,113.3
C-H,[CH]=CCC(C=O)Cc1ccco1 + [H] (hydrogen atom),111.5
C-H,C=[C]CC(C=O)Cc1ccco1 + [H] (hydrogen atom),107.8
C-H,C=C[CH]C(C=O)Cc1ccco1 + [H] (hydrogen atom),86.4
C-H,C=CC[C](C=O)Cc1ccco1 + [H] (hydrogen atom),87.9
C-H,C=CCC([C]=O)Cc1ccco1 + [H] (hydrogen atom),89.1
C-H,C=CCC([CH]c1ccco1)C=O + [H] (hydrogen atom),86.3
C-H,C=CCC(C=O)Cc1[c]cco1 + [H] (hydrogen atom),120.1
C-H,C=CCC(C=O)Cc1c[c]co1 + [H] (hydrogen atom),119.8
C-H,C=CCC(C=O)Cc1cc[c]o1 + [H] (hydrogen atom),119.8

**C=CCCC(C=O)CC**

bond,radicals formed,bond dissociation enthalpy (kcal/mol)
C-C,[CH]=C (vinyl radical) + [CH2]CC(C=O)CC,100.8
C-C,[CH2]C=C (allyl radical) + [CH2]C(C=O)CC,74.6
C-C,[CH2]CC=C + CC[CH]C=O,79.3
C-C,C=CCC[CH]CC + [CH]=O (formyl radical),82.0
C-C,C=CCC[CH]C=O + [CH2]C (ethyl radical),78.4
C-C,[CH2]C(C=O)CCC=C + [CH3] (methyl radical),89.1
C-H,[CH]=CCCC(C=O)CC + [H] (hydrogen atom),111.4
C-H,C=[C]CCC(C=O)CC + [H] (hydrogen atom),107.5
C-H,C=C[CH]CC(C=O)CC + [H] (hydrogen atom),86.0
C-H,C=CC[CH]C(C=O)CC + [H] (hydrogen atom),98.5
C-H,C=CCC[C](C=O)CC + [H] (hydrogen atom),86.3
C-H,C=CCCC([C]=O)CC + [H] (hydrogen atom),88.4
C-H,C=CCCC([CH]C)C=O + [H] (hydrogen atom),98.1
C-H,[CH2]CC(C=O)CCC=C + [H] (hydrogen atom),101.1

**CC#CC(C)C=O**

bond,radicals formed,bond dissociation enthalpy (kcal/mol)
C-C,[CH3] (methyl radical) + [C]#CC(C)C=O,126.0
C-C,[C]#CC + C[CH]C=O,112.6
C-C,CC#C[CH]C=O + [CH3] (methyl radical),71.4
C-C,CC#C[CH]C + [CH]=O (formyl radical),70.7
C-H,[CH2]C#CC(C)C=O + [H] (hydrogen atom),91.4
C-H,CC#C[C](C)C=O + [H] (hydrogen atom),78.6
C-H,[CH2]C(C#CC)C=O + [H] (hydrogen atom),103.0
C-H,CC#CC(C)[C]=O + [H] (hydrogen atom),90.6

**CC#CC(C=O)CBr**

bond,radicals formed,bond dissociation enthalpy (kcal/mol)
C-C,[CH3] (methyl radical) + [C]#CC(C=O)CBr,126.8
C-C,[C]#CC + O=C[CH]CBr,112.5
C-C,CC#C[CH]CBr + [CH]=O (formyl radical),68.3
C-C,CC#C[CH]C=O + [CH2]Br,69.6
C-Br,[CH2]C(C#CC)C=O + [Br] (bromine atom),70.8
C-H,[CH2]C#CC(C=O)CBr + [H] (hydrogen atom),91.7
C-H,CC#C[C](C=O)CBr + [H] (hydrogen atom),78.3
C-H,CC#CC([C]=O)CBr + [H] (hydrogen atom),90.4
C-H,CC#CC([CH]Br)C=O + [H] (hydrogen atom),99.3

**CC#CC(C=O)CCF**

bond,radicals formed,bond dissociation enthalpy (kcal/mol)
C-C,[CH3] (methyl radical) + [C]#CC(C=O)CCF,126.4
C-C,[C]#CC + O=C[CH]CCF,114.0
C-C,CC#C[CH]CCF + [CH]=O (formyl radical),71.5
C-C,CC#C[CH]C=O + [CH2]CF,72.3
C-C,[CH2]C(C#CC)C=O + [CH2]F,93.8
C-F,[CH2]CC(C#CC)C=O + [F] (fluorine atom),113.5
C-H,[CH2]C#CC(C=O)CCF + [H] (hydrogen atom),91.4
C-H,CC#C[C](C=O)CCF + [H] (hydrogen atom),79.6
C-H,CC#CC([C]=O)CCF + [H] (hydrogen atom),91.0
C-H,CC#CC([CH]CF)C=O + [H] (hydrogen atom),101.6
C-H,CC#CC(C=O)C[CH]F + [H] (hydrogen atom),100.2

**CC#CC(C=O)CS**

bond,radicals formed,bond dissociation enthalpy (kcal/mol)
C-C,[CH3] (methyl radical) + [C]#CC(C=O)CS,126.5
C-C,[C]#CC + O=C[CH]CS,112.9
C-C,CC#C[CH]CS + [CH]=O (formyl radical),70.4
C-C,CC#C[CH]C=O + [CH2]S,65.2
C-S,[CH2]C(C#CC)C=O + [SH] (sulfanyl radical),76.3
C-H,[CH2]C#CC(C=O)CS + [H] (hydrogen atom),91.4
C-H,CC#C[C](C=O)CS + [H] (hydrogen atom),78.8
C-H,CC#CC([C]=O)CS + [H] (hydrogen atom),90.9
C-H,CC#CC([CH]S)C=O + [H] (hydrogen atom),95.1
S-H,CC#CC(C=O)C[S] + [H] (hydrogen atom),87.6